## Proton affinities (computed, gas phase, 298.15 K, ±2 kJ/mol)

### CC(=O)Nc1cc2ccc(Cl)cc2o1

ion formed: atom | proton affinity (kJ/mol)
- CC(=[OH+])Nc1cc2ccc(Cl)cc2o1: O | 873.3

### COP(=O)(CC=CCN)OC

- COP(=O)(CC=CC[NH3+])OC: N | 1006.3